# Calculated reaction energies (gas phase, 298.15 K, ±3 kJ/mol)

reaction	ΔH (kJ/mol)	Gibbs energy of reaction (kJ/mol)
Cc1cccc2cc(C(F)(F)F)[nH]c12 + ClCl -> FC(F)(F)c1cc2cccc(CCl)c2[nH]1 + Cl	-114	-110
Cc1cccc2cc(C=O)[nH]c12 + CO -> COC(O)c1cc2cccc(C)c2[nH]1	-28	25
Cc1cccc2cc(CN)[nH]c12 + ClCl -> NCc1cc2cccc(CCl)c2[nH]1 + Cl	-117	-114
Cc1cccc2cc(Cc3ccccc3)[nH]c12 + O[N+](=O)[O-] -> Cc1ccc([N+](=O)[O-])c2cc(Cc3ccccc3)[nH]c12 + O	-137	-130
Cc1cccc2cc(Cl)[nH]c12 + ClCl -> Cc1cccc2c(Cl)c(Cl)[nH]c12 + Cl	-112	-111
Cc1cccc2cc(F)[nH]c12 + ClCl -> Cc1ccc(Cl)c2cc(F)[nH]c12 + Cl	-126	-124